Calculated imine formation with methylamine with CN by substituent (isolated molecules, 298.15 K, ±0.03 eV)

| substituent | molecule | product | reaction enthalpy (eV) |
| --- | --- | --- | --- |
| methyl | CCC(=O)C(O)OC(F)(F)F | CCC(=NC)C(O)OC(F)(F)F + O | -0.140 |
| 2-furyl | O=C(Cc1ccco1)C(O)OC(F)(F)F | CN=C(Cc1ccco1)C(O)OC(F)(F)F + O | -0.197 |
| H | CC(=O)C(O)OC(F)(F)F | CN=C(C)C(O)OC(F)(F)F + O | -0.185 |
| methoxy | COCC(=O)C(O)OC(F)(F)F | CN=C(COC)C(O)OC(F)(F)F + O | -0.136 |
| hydroxy | O=C(CO)C(O)OC(F)(F)F | CN=C(CO)C(O)OC(F)(F)F + O | -0.075 |
| cyanomethyl | N#CCCC(=O)C(O)OC(F)(F)F | CN=C(CCC#N)C(O)OC(F)(F)F + O | -0.139 |